Calculated enthalpies of homolysis (isolated molecules, 298.15 K, ±0.5 kcal/mol)

C#CC(=C)C1CC1

| bond | radicals formed | enthalpy of homolysis (kcal/mol) |
| --- | --- | --- |
| C-C | [C]#C + C=[C]C1CC1 | 133.8 |
| C-C | C#C[C]=C + [CH]1CC1 | 100.5 |
| C-H | [C]#CC(=C)C1CC1 + [H] | 130.9 |
| C-H | [CH]=C(C#C)C1CC1 + [H] | 111.6 |
| C-H | C#CC(=C)[C]1CC1 + [H] | 96.3 |
| C-H | C#CC(=C)C1[CH]C1 + [H] | 108.9 |

C#CC(=CCC)C1CC1

| bond | radicals formed | enthalpy of homolysis (kcal/mol) |
| --- | --- | --- |
| C-C | [C]#C + CCC=[C]C1CC1 | 135.0 |
| C-C | [CH]=C(C#C)C1CC1 + [CH2]C | 101.5 |
| C-C | C#CC(=C[CH2])C1CC1 + [CH3] | 69.6 |
| C-C | C#C[C]=CCC + [CH]1CC1 | 100.8 |
| C-H | [C]#CC(=CCC)C1CC1 + [H] | 129.4 |
| C-H | C#CC(=[C]CC)C1CC1 + [H] | 109.6 |
| C-H | C#CC(=C[CH]C)C1CC1 + [H] | 79.0 |
| C-H | C#CC(=CC[CH2])C1CC1 + [H] | 101.6 |
| C-H | C#CC(=CCC)[C]1CC1 + [H] | 96.6 |
| C-H | C#CC(=CCC)C1[CH]C1 + [H] | 108.7 |